## Conformers (computed, gas phase, atoms numbered as in the SMILES, hydrogens last, machine-learned potential, ±0.004 eV)

### COc1ccc([C@H](CN)c2ccccc2)cc1

conformer: shape | relative energy (eV)
- 1: C1-O2-C3-C4 -1°; C5-C6-C7-C8 -107°; C6-C7-C8-N9 64°; C7-C8-N9-H26 -64°; C6-C7-C10-C11 -74° | 0.000
- 2: C1-O2-C3-C4 -179°; C5-C6-C7-C8 -100°; C6-C7-C8-N9 64°; C7-C8-N9-H26 -64°; C6-C7-C10-C11 111° | 0.002
- 3: C1-O2-C3-C4 -180°; C5-C6-C7-C8 36°; C6-C7-C8-N9 57°; C7-C8-N9-H26 -55°; C6-C7-C10-C11 36° | 0.004
- 4: C1-O2-C3-C4 -3°; C5-C6-C7-C8 -150°; C6-C7-C8-N9 58°; C7-C8-N9-H26 -54°; C6-C7-C10-C11 43° | 0.006
- 5: C1-O2-C3-C4 -1°; C5-C6-C7-C8 -157°; C6-C7-C8-N9 172°; C7-C8-N9-H26 58°; C6-C7-C10-C11 53° | 0.016

### COc1ccc([C@H](F)c2ccccc2)cc1

- 1: C1-O2-C3-C4 -1°; C5-C6-C7-F8 85°; C6-C7-C9-C10 107° | 0.000
- 2: C1-O2-C3-C4 -2°; C5-C6-C7-F8 -118°; C6-C7-C9-C10 -69° | 0.003
- 3: C1-O2-C3-C4 178°; C5-C6-C7-F8 -120°; C6-C7-C9-C10 -51° | 0.007
- 4: C1-O2-C3-C4 179°; C5-C6-C7-F8 -170°; C6-C7-C9-C10 35° | 0.016
- 5: C1-O2-C3-C4 -179°; C5-C6-C7-F8 1°; C6-C7-C9-C10 68° | 0.026

### COc1ccc([C@H]([SiH3])c2ccccc2)cc1

- 1: C1-O2-C3-C4 -179°; C5-C6-C7-Si8 -147°; C6-C7-C9-C10 -148° | 0.000
- 2: C1-O2-C3-C4 1°; C5-C6-C7-Si8 -140°; C6-C7-C9-C10 -153° | 0.002
- 3: C1-O2-C3-C4 179°; C5-C6-C7-Si8 -79°; C6-C7-C9-C10 -93° | 0.008
- 4: C1-O2-C3-C4 -179°; C5-C6-C7-Si8 55°; C6-C7-C9-C10 -109° | 0.031

### COc1ccc([C@H](c2ccccc2)C(C)C)cc1

- 1: C1-O2-C3-C4 -180°; C5-C6-C7-C8 71°; C6-C7-C8-C9 -80°; C6-C7-C14-C15 -55° | 0.000
- 2: C1-O2-C3-C4 179°; C5-C6-C7-C8 -85°; C6-C7-C8-C9 -58°; C6-C7-C14-C15 -59° | 0.001
- 3: C1-O2-C3-C4 -179°; C5-C6-C7-C8 -122°; C6-C7-C8-C9 -91°; C6-C7-C14-C15 -54° | 0.003
- 4: C1-O2-C3-C4 -2°; C5-C6-C7-C8 131°; C6-C7-C8-C9 -44°; C6-C7-C14-C15 -163° | 0.054
- 5: C1-O2-C3-C4 -179°; C5-C6-C7-C8 45°; C6-C7-C8-C9 -134°; C6-C7-C14-C15 56° | 0.054